Electron affinities of radicals (computed, gas phase, 298.15 K, machine-learned potential, ±0.5 kcal/mol)

radical: anion | electron affinity (kcal/mol)
- O=C1OCC([N+](=O)[O-])[C]1Cl: O=C1OCC([N+](=O)[O-])[C-]1Cl | 67.9
- [C]#CCNC(=O)OCF: [C-]#CCNC(=O)OCF | 80.6
- C#CC[N]C(=O)OCF: C#CC[N-]C(=O)OCF | 75.7
- N#Cc1cccc2cc(C[C](Cc3ccccc3)C(=O)O)ccc12: N#Cc1cccc2cc(C[C-](Cc3ccccc3)C(=O)O)ccc12 | 51.8
- N#Cc1cccc2cc(CC(Cc3ccccc3)C([O])=O)ccc12: N#Cc1cccc2cc(CC(Cc3ccccc3)C(=O)[O-])ccc12 | 90.1